Geometry, calculated (isolated molecules, Å, at the energy minimum):

47
C16H24N5OP
N -2.562 0.153 -0.186
C -2.284 -1.641 -1.591
H -3.677 -3.239 -1.572
H 0.273 2.267 -2.755
H 3.533 3.742 -1.015
H 2.931 1.034 1.412
C -0.286 1.056 2.656
H -0.281 2.080 3.031
H -2.946 -2.936 -3.157
P 1.804 2.054 -0.879
N -1.625 -4.112 1.098
N 1.586 -0.992 0.087
C -1.440 0.665 -0.672
H 2.196 2.152 2.570
H 0.495 3.846 -1.953
H 2.166 4.349 -0.063
C -0.481 -3.954 0.367
H -2.004 -3.738 -1.902
H -1.670 2.222 0.712
O -0.052 -4.844 -0.353
C 2.134 1.147 2.147
H 1.766 3.184 -2.989
H 2.233 -0.402 -0.416
H -2.169 -4.932 0.898
H -1.009 -1.458 1.988
H 3.326 3.212 0.652
H 1.850 -2.839 -0.957
C 2.794 3.477 -0.259
C -0.980 1.967 -0.089
C -2.757 -2.970 -2.084
C 1.285 -2.275 -0.236
H -0.037 0.390 3.481
H -1.294 0.819 2.320
H -2.108 -3.307 1.452
N -0.695 0.123 -1.659
H -1.091 2.738 -0.852
H 2.312 0.424 2.943
N -2.994 -1.025 -0.659
C -0.191 -1.522 1.291
C 0.465 1.996 0.445
C 0.988 2.926 -2.269
C -1.120 -1.038 -2.101
H -0.546 -1.521 -2.884
C 0.181 -2.649 0.500
C 0.682 -0.499 1.001
H 0.554 2.957 0.966
C 0.747 0.911 1.535

Structure: Cc1cnc(C[C@H](P(C)C)C(C)(C)c2cc(C(N)=O)c[nH]2)nn1

24
C9H12FOP
C -2.034 1.750 1.415
H 1.046 1.088 1.684
H -2.266 -0.735 3.195
C 2.253 0.601 -0.014
C -1.353 -0.753 2.601
H 0.455 -0.709 -3.844
O -2.730 -0.633 0.215
F 2.414 -1.120 -3.759
C 1.067 0.627 0.705
C 1.162 -1.202 -3.177
C -0.089 0.057 0.162
H -0.557 -0.243 3.143
H -2.963 1.791 1.982
H -0.948 -0.964 -1.499
H -1.232 2.199 1.998
P -1.680 0.031 1.013
C -0.039 -0.530 -1.098
C 2.298 0.011 -1.277
C 1.153 -0.555 -1.822
H -2.161 2.305 0.488
H -1.066 -1.788 2.426
H 0.901 -2.257 -3.104
H 3.220 -0.010 -1.837
H 3.148 1.040 0.403

Structure: CP(C)(=O)c1cccc(CF)c1

42
C15H19N3O5
H 0.762 3.774 -0.743
O -0.468 2.542 -3.632
C 0.004 -1.454 1.967
C -1.455 -2.384 6.480
H 0.748 -3.498 1.745
C -1.385 1.539 -3.437
C 0.124 4.781 -3.204
C -0.577 -1.805 5.663
H 0.226 5.561 -2.450
O -0.029 -0.257 -0.155
H -0.384 0.655 1.597
H 0.291 -1.265 6.009
C 0.396 -1.438 -2.174
N -0.681 -1.837 4.271
H 1.598 2.801 -1.961
C 0.629 3.004 -1.503
N 1.386 -3.637 -2.039
H 1.982 -2.243 1.756
H 0.274 2.094 -1.025
C -0.113 -0.414 -3.133
H 1.301 0.151 1.379
C 0.244 -1.261 3.449
C 0.261 -0.145 1.243
H -1.027 -1.766 1.778
C 0.977 -2.489 1.406
C 0.939 -2.468 -0.095
N 1.380 -3.557 -0.709
H 0.934 -2.712 -3.807
C 0.427 -1.350 -0.788
C -0.340 3.492 -2.564
O 1.212 -0.650 3.863
H -1.333 3.635 -2.122
H -1.316 -2.323 7.547
O 0.142 -0.453 -4.309
H -0.583 5.112 -3.961
H -1.601 1.098 -4.404
H -1.452 -2.330 3.856
C 0.913 -2.611 -2.731
H -2.284 1.897 -2.935
H 1.093 4.629 -3.678
O -0.900 0.505 -2.555
H -2.316 -2.921 6.109

Structure: C=CNC(=O)[C@H]1COc2c(C(=O)OCOC(C)C)cnnc2C1

40
C15H20N4O
H -2.561 -0.909 -1.114
N -0.740 2.178 -0.658
C -1.533 -3.330 -0.212
H -0.613 -1.644 2.562
C 2.294 -0.538 -0.071
C 0.996 3.988 1.173
H 0.468 -2.867 -0.937
H -0.267 -0.602 -1.154
C 0.883 1.816 -2.169
H 3.851 -1.740 -1.202
C 0.290 -1.554 1.957
H -2.421 -2.418 1.528
H -0.411 2.002 -3.938
H 1.887 1.591 -2.484
C 0.109 -0.400 0.972
H 2.441 1.856 -0.013
H -2.491 -0.186 0.483
C 3.113 -1.169 -0.698
C -2.541 -2.392 0.444
C 1.419 1.605 0.277
H -1.806 -3.475 -1.261
C -0.599 -1.059 -0.223
H 0.007 4.211 0.777
H -3.577 -2.649 0.223
C 1.069 2.516 1.470
H 1.130 -1.391 2.629
H -0.484 0.404 1.396
C -2.138 -1.025 -0.115
C -1.259 2.232 -1.879
N 0.573 1.939 -0.855
C -0.283 2.010 -2.871
H 1.157 4.542 2.092
N 0.478 -2.767 1.157
C -0.207 -2.569 -0.137
N 1.411 0.206 0.621
O 0.927 2.057 2.574
H 1.727 4.278 0.418
H 1.466 -2.876 0.979
H -2.310 2.432 -2.001
H -1.456 -4.306 0.263

Structure: C#CN([C@H](C(C)=O)n1cccn1)[C@@H]1CN[C@H]2CCC[C@H]21

40
C15H20N4O
H -0.256 3.684 -2.016
C 1.327 -2.370 3.320
H 0.497 -3.254 -0.842
N -1.818 2.878 0.200
H -1.479 2.300 2.218
C -2.009 -0.935 0.088
C 2.526 -2.316 -1.049
H -0.612 1.225 -3.728
C -0.526 0.854 0.828
H 1.307 0.327 -1.819
C -0.122 1.401 -0.542
C -2.934 -1.325 -0.585
H 1.208 -3.347 2.853
H 0.645 2.163 -0.351
H 1.220 -2.447 4.398
H 0.861 2.092 -3.353
H 2.324 -2.008 3.076
O -0.191 -0.536 3.482
C -1.360 2.164 -0.985
H -2.597 1.281 1.317
C -0.893 2.830 -2.259
N -0.991 -0.537 0.867
H -1.697 3.183 -2.902
C -0.054 1.693 -2.917
C -0.095 -1.560 1.319
C 1.271 -2.568 -0.544
H 3.990 -0.798 -0.283
H 3.004 -2.803 -1.879
H -0.636 -2.506 1.268
H -2.137 1.433 -1.236
H 0.302 0.897 1.528
C 0.267 0.645 -1.800
N 1.096 -1.727 0.504
C -1.668 1.846 1.248
C 3.033 -1.287 -0.233
H -3.766 -1.649 -1.158
H -0.357 -0.241 -1.922
H -1.163 3.630 0.388
N 2.163 -0.928 0.705
C 0.320 -1.384 2.796

Structure: C#CN([C@H](C(C)=O)n1cccn1)[C@@H]1CN[C@H]2CCC[C@@H]21

40
C15H20N4O
H -3.297 1.682 0.200
H -2.851 -0.410 0.872
H -0.783 0.856 1.201
H 2.492 2.970 2.804
H -2.341 -0.880 -0.748
C -1.419 0.662 -3.121
C -0.471 -1.869 1.287
C -2.301 -0.079 -0.006
C 2.097 0.941 3.678
N 2.058 1.437 1.468
C -0.841 0.258 0.283
H 1.717 -0.082 -0.336
C -0.872 -2.736 2.024
C 1.856 -2.891 -0.703
H 2.627 -3.646 -0.815
H 1.753 -2.309 -1.619
H -2.200 -0.075 -2.927
C -0.198 0.397 -2.228
C -0.467 1.148 -0.902
H -0.031 -0.668 -2.066
H 0.897 -3.370 -0.510
C 2.205 -2.004 0.459
C 1.429 -0.678 0.531
H -1.231 2.811 -3.043
N 1.794 0.125 1.669
H -2.917 2.269 -2.968
C -1.900 2.034 -2.663
N -2.867 1.156 -0.546
H 2.203 1.046 4.742
N 0.000 -0.939 0.424
C 1.802 -0.208 2.982
C 2.250 1.928 2.686
H 0.363 1.802 -0.641
H -1.179 0.618 -4.182
C -1.771 1.954 -1.145
H -1.232 -3.497 2.670
H 1.620 -1.218 3.302
H -1.742 2.943 -0.687
H 0.698 0.804 -2.698
O 3.050 -2.280 1.272

Structure: C#CN([C@H](C(C)=O)n1cccn1)[C@@H]1CN[C@@H]2CCC[C@@H]21